Geometry (computed, isolated molecules, Å, at the energy minimum):

54
C18H30F2N2OS
H -2.25 -4.52 2.74
F -4.60 -0.25 1.39
C -1.17 -1.27 0.33
H 4.08 2.48 -0.35
H 2.50 0.60 -0.31
H 1.87 1.41 1.12
O 4.91 4.71 -0.06
C -2.53 -3.28 1.01
H -1.44 -1.48 -0.71
C 1.99 2.67 -0.62
C 0.11 0.79 -1.76
C 0.22 -0.62 0.35
H -4.61 -2.87 1.53
H -3.42 -2.23 2.67
H -3.89 -1.26 -0.18
C 2.66 5.50 -0.14
C -2.25 -4.64 1.65
H 0.68 -0.01 -2.25
C 2.78 1.79 -2.89
H 1.74 3.61 -2.52
C -3.62 -1.09 0.87
C -0.84 -5.00 1.15
H -0.23 -5.40 1.96
C 0.35 0.77 -0.26
C 3.73 4.44 -0.17
H -0.88 -5.77 0.38
H -0.95 -2.40 2.13
H 0.10 2.10 -3.28
H 2.52 1.75 -3.95
H -3.00 -5.39 1.40
F -1.22 0.52 -2.03
N 0.35 2.11 -2.30
C 1.73 2.59 -2.13
H -0.25 -3.71 -0.52
H 3.76 2.27 -2.81
H 3.14 6.46 -0.08
N 3.32 3.14 -0.31
H 2.02 5.36 0.74
C -2.28 -0.36 0.88
C 1.75 1.32 0.04
H 2.87 0.77 -2.53
H -2.38 0.52 0.24
H 1.27 3.38 -0.20
S -1.83 0.23 2.55
H -0.38 1.45 0.18
H -2.95 0.92 2.75
C -3.62 -2.41 1.61
H 2.02 5.46 -1.02
H 0.92 -1.30 -0.16
C -0.23 -3.70 0.58
H 0.55 -0.56 1.39
H 0.80 -3.55 0.88
C -1.17 -2.60 1.07
H -2.76 -3.45 -0.05

Structure: CC(=O)N[C@@H]1C[C@H](C[C@@H]2[C@H](S)[C@H](F)C[C@@H]3CCC[C@H]32)[C@@H](F)N[C@@H]1C

39
C13H20N2O4
C -1.51 2.65 -1.17
H -1.57 2.77 -0.08
H -0.37 -2.15 -2.12
C -0.19 2.00 -1.50
H -1.67 0.49 -2.93
H -0.06 0.10 -3.52
H 2.00 0.65 -1.92
H 0.22 0.18 5.29
H -2.71 -2.89 -1.88
C 1.36 0.03 -1.30
O -0.63 1.70 3.18
C -0.76 -0.07 -2.70
H 4.19 -0.30 0.85
C -0.70 -0.01 -0.09
O 1.65 -2.18 0.81
H 1.45 -1.00 -1.62
O -3.26 -0.97 -1.71
H -0.75 -1.10 -0.08
C -1.12 -1.55 -2.65
C -0.31 0.53 3.26
H -0.23 -1.31 4.43
H -1.47 -0.13 4.91
H -1.17 -1.97 -3.66
O 0.77 2.67 -1.84
H 0.28 1.50 1.07
C -0.11 0.47 -1.42
C 2.32 -1.16 0.68
H 4.10 -1.99 1.22
H -1.56 3.63 -1.63
N 0.23 -0.16 2.22
C -2.46 -1.82 -2.03
C 1.72 0.14 0.21
C -0.45 -0.25 4.55
H -1.68 0.39 0.14
H 0.38 -1.15 2.30
N 3.65 -1.14 0.92
H 2.41 0.96 0.39
H -2.36 2.03 -1.47
C 0.36 0.43 0.91

Structure: CC(=O)N[C@@H]1C[C@@](CCC=O)(C(C)=O)C[C@@H]1C(N)=O

39
C13H20N2O4
N -0.81 0.35 -2.30
H 2.25 -2.09 2.73
H 1.61 1.89 0.28
H 0.95 0.62 3.00
C 0.09 0.93 -3.13
O 1.08 1.51 -2.71
H 2.52 3.77 1.64
C -0.62 0.47 -0.87
H -1.83 -0.48 2.08
C -1.26 0.12 1.39
H -2.59 0.99 -0.12
H -0.31 1.49 -0.67
H 0.23 -1.48 -0.66
H 0.41 2.49 1.39
C 2.38 2.75 2.04
C 0.43 -0.47 -0.29
H -0.33 1.80 -5.02
H 0.66 0.35 -5.09
C 1.21 0.53 1.94
O 3.05 2.36 2.97
C 1.34 1.92 1.34
H -1.09 0.21 -4.81
H 1.44 -0.20 -0.59
C -2.61 -1.05 -0.53
C -1.87 0.18 -0.02
H -1.65 -0.10 -2.63
N -2.70 -2.13 0.27
H -1.25 1.13 1.79
H 1.65 -3.48 1.82
H -2.16 -2.22 1.12
O -0.59 -2.44 2.23
O -3.13 -1.02 -1.65
H 2.20 0.07 1.92
C 0.36 -1.80 1.81
H 2.33 -2.07 0.97
C -0.20 0.80 -4.60
C 1.74 -2.40 1.82
C 0.20 -0.39 1.24
H -3.16 -2.93 -0.11

Structure: CC(=O)N[C@@H]1C[C@](CCC=O)(C(C)=O)C[C@@H]1C(N)=O